Geometry, calculated (gas phase, Å, at the energy minimum)

CN1CCCS1, C4H9NS

Rotational constants (GHz): 4.576, 2.985, 1.966

15
CN1CCCS1
C 0.4438 -0.0430 -2.1384
N -0.1938 -0.2084 -0.8416
C 0.7748 -0.4013 0.2359
C -0.0097 -0.2805 1.5454
C -1.2831 0.5468 1.2599
S -1.0574 1.2342 -0.3891
H 0.9870 -0.9569 -2.3729
H -0.3155 0.1145 -2.9016
H 1.1473 0.8000 -2.1538
H 1.5599 0.3656 0.1906
H 1.2362 -1.3824 0.1184
H -0.2987 -1.2634 1.9121
H 0.6018 0.1966 2.3086
H -1.4257 1.3646 1.9614
H -2.1669 -0.0865 1.2651

CN1CCCSC[C@H]1S(=O)(=O)[C@H]1C[C@H]2OCNC[C@]21C, C13H24N2O3S2

Rotational constants (GHz): 0.675, 0.160, 0.155

44
CN1CCCSC[C@H]1S(=O)(=O)[C@H]1C[C@H]2OCNC[C@]21C
C -1.1033 -0.4831 -2.9995
N -0.5457 -1.0762 -1.7906
C -0.8208 -2.4971 -1.6292
C -0.1818 -3.4476 -2.6399
C 1.3385 -3.3563 -2.7207
S 1.9677 -1.9654 -3.6935
C 1.8117 -0.5258 -2.5939
C 0.8031 -0.7051 -1.4634
S 0.8049 0.8450 -0.5072
O 0.1644 1.8777 -1.2795
O 2.1528 1.0466 -0.0417
C -0.2547 0.4642 0.8603
C 0.3400 -0.2224 2.1034
C -0.6758 0.6103 2.9176
O -0.3867 1.0582 4.2107
C 0.5894 2.1028 4.2444
N 0.3061 3.1972 3.3705
C 0.2836 2.7483 1.9820
C -0.7560 1.6369 1.7504
C -2.1165 2.2052 1.4159
H -0.6361 -0.8535 -3.9172
H -0.9945 0.5971 -2.9527
H -2.1669 -0.7162 -3.0309
H -1.9048 -2.6236 -1.6617
H -0.4997 -2.7801 -0.6227
H -0.5961 -3.2781 -3.6348
H -0.4581 -4.4652 -2.3483
H 1.7301 -4.2194 -3.2593
H 1.8022 -3.3711 -1.7329
H 2.7810 -0.2880 -2.1619
H 1.5107 0.3052 -3.2320
H 1.1940 -1.4248 -0.7411
H -1.0943 -0.0791 0.4265
H 1.3668 0.1028 2.2616
H 0.2758 -1.3054 2.1718
H -1.6184 0.0670 2.9915
H 1.5688 1.7002 3.9712
H 0.6084 2.4334 5.2782
H -0.5694 3.6332 3.6320
H 1.2898 2.4024 1.7465
H 0.0775 3.5917 1.3246
H -2.4437 2.9019 2.1897
H -2.0787 2.7402 0.4667
H -2.8656 1.4161 1.3390

CN1CCCSC[C@H]1S(=O)(=O)[C@H]1C[C@H]2OCNC[C@@]21C, C13H24N2O3S2

Rotational constants (GHz): 0.702, 0.152, 0.145

44
CN1CCCSC[C@H]1S(=O)(=O)[C@H]1C[C@H]2OCNC[C@@]21C
C 0.5287 1.0325 2.4921
N -0.6841 0.6138 1.8054
C -1.7654 0.2331 2.7087
C -2.1097 1.1955 3.8540
C -2.1866 2.6862 3.5173
S -2.8752 3.1302 1.9074
C -1.4190 2.8718 0.8710
C -1.1259 1.3858 0.6702
S -0.0004 1.2277 -0.7465
O -0.7283 1.7373 -1.8766
O 1.2808 1.8003 -0.4232
C 0.2216 -0.5220 -0.8946
C -0.8619 -1.3794 -1.6276
C 0.3358 -2.2660 -1.9786
O 0.5395 -3.0912 -3.0873
C 1.8709 -3.6197 -2.8627
N 2.9197 -2.6569 -2.6297
C 2.6514 -1.6234 -1.6112
C 1.2703 -1.0600 -1.9142
C 1.2947 -0.2311 -3.1950
H 0.7954 0.2511 3.2038
H 1.3416 1.1488 1.7815
H 0.4288 1.9709 3.0480
H -2.6537 0.0719 2.0994
H -1.5047 -0.7290 3.1590
H -3.0694 0.8652 4.2564
H -1.3825 1.0796 4.6615
H -2.8167 3.1923 4.2482
H -1.2049 3.1553 3.5770
H -0.5626 3.3898 1.3026
H -1.6463 3.3343 -0.0895
H -2.0361 0.9151 0.2920
H 0.4050 -0.8780 0.1191
H -1.6551 -1.8131 -1.0246
H -1.2735 -0.8330 -2.4713
H 0.5271 -2.8652 -1.0740
H 2.1148 -4.1989 -3.7471
H 1.8092 -4.2773 -1.9904
H 3.1825 -2.2178 -3.4990
H 3.4529 -0.8871 -1.6505
H 2.6650 -2.0923 -0.6244
H 1.7470 -0.7944 -4.0073
H 1.8756 0.6763 -3.0283
H 0.3038 0.0710 -3.5210

CN1CCCSC[C@H]1S(=O)(=O)[C@H]1C[C@@H]2OCNC[C@]12C, C13H24N2O3S2

Rotational constants (GHz): 0.520, 0.209, 0.180

44
CN1CCCSC[C@H]1S(=O)(=O)[C@H]1C[C@@H]2OCNC[C@]12C
C -1.9283 1.2192 1.2685
N -0.5592 0.7327 1.1645
C 0.4626 1.7259 1.4657
C 0.5361 2.2395 2.9026
C 0.7412 1.1551 3.9549
S -0.7540 0.2405 4.4068
C -1.0061 -0.9346 3.0428
C -0.2994 -0.5572 1.7460
S -0.6876 -1.8572 0.5395
O -0.1342 -3.0837 1.0486
O -2.0934 -1.8030 0.2364
C 0.2817 -1.4297 -0.8845
C 0.4500 -2.5879 -1.8929
C 0.5937 -1.5157 -2.9796
O 1.9786 -1.2287 -3.1021
C 2.2360 0.1368 -3.3058
N 1.8190 0.8870 -2.1407
C 0.3638 0.9100 -2.0819
C -0.1659 -0.5118 -2.0610
C -1.6534 -0.5226 -2.3670
H -2.2248 1.4655 2.2931
H -2.6074 0.4672 0.8738
H -2.0178 2.1167 0.6560
H 1.4275 1.2943 1.1853
H 0.2960 2.5771 0.8004
H -0.3645 2.8028 3.1521
H 1.3749 2.9405 2.9515
H 1.5422 0.4662 3.6820
H 1.0336 1.6116 4.9007
H -2.0828 -0.9770 2.8795
H -0.6696 -1.9242 3.3446
H 0.7783 -0.6665 1.8738
H 1.2532 -1.1070 -0.5100
H 1.3009 -3.2457 -1.7537
H -0.4656 -3.1653 -1.9994
H 0.1536 -1.6991 -3.9640
H 1.7140 0.4714 -4.2191
H 3.3091 0.2358 -3.4441
H 2.1958 1.8246 -2.1744
H -0.0696 1.4149 -2.9592
H 0.0313 1.4292 -1.1845
H -2.0799 -1.5216 -2.3261
H -1.8102 -0.1166 -3.3676
H -2.1995 0.0905 -1.6515

CN1CCCSC[C@H]1S(=O)(=O)[C@@H]1C[C@H]2OCNC[C@]21C, C13H24N2O3S2

Rotational constants (GHz): 0.682, 0.165, 0.157

44
CN1CCCSC[C@H]1S(=O)(=O)[C@@H]1C[C@H]2OCNC[C@]21C
C 0.8572 -0.7616 2.2301
N 0.1406 0.4267 1.8079
C 0.2540 1.5716 2.7012
C -0.1561 1.3482 4.1595
C -1.6523 1.2583 4.4082
S -2.5085 -0.0699 3.5307
C -2.4010 0.5838 1.8549
C -1.1068 0.1797 1.1465
S -1.1151 1.0525 -0.4490
O -2.2662 0.6153 -1.1983
O -0.9580 2.4564 -0.1719
C 0.3659 0.5177 -1.2677
C 0.4307 1.1579 -2.6825
C -0.0288 -0.1997 -3.2552
O 0.4789 -0.6934 -4.4668
C 1.8506 -1.0656 -4.4033
N 2.1696 -1.9627 -3.3307
C 1.8615 -1.3426 -2.0493
C 0.3930 -0.8937 -1.9347
C -0.4856 -2.0342 -1.4627
H 1.0101 -1.4206 1.3748
H 1.8395 -0.4665 2.5995
H 0.3454 -1.3290 3.0146
H -0.3051 2.3983 2.2627
H 1.3041 1.8740 2.6913
H 0.3321 0.4509 4.5440
H 0.2316 2.1894 4.7418
H -1.8500 1.0682 5.4631
H -2.1452 2.1966 4.1470
H -3.2507 0.2012 1.2927
H -2.4989 1.6687 1.8974
H -1.1653 -0.8772 0.8874
H 1.1737 0.7475 -0.5753
H 1.4561 1.4146 -2.9384
H -0.2120 2.0145 -2.8662
H -1.1123 -0.2079 -3.3512
H 2.0641 -1.5323 -5.3599
H 2.4747 -0.1741 -4.2880
H 1.6595 -2.8299 -3.4454
H 2.1035 -2.0344 -1.2409
H 2.5310 -0.4851 -1.9486
H -0.1652 -2.4149 -0.4905
H -1.5309 -1.7374 -1.4052
H -0.4134 -2.8596 -2.1737

CN1CCCc2ncc(C(=O)c3nc4c([nH]3)CCCCC4)cc21, C18H22N4O

Rotational constants (GHz): 0.572, 0.124, 0.103

45
CN1CCCc2ncc(C(=O)c3nc4c([nH]3)CCCCC4)cc21
C -1.9042 -1.2735 -2.4584
N -2.9362 -0.2830 -2.2353
C -3.8484 -0.0909 -3.3496
C -5.0467 0.7234 -2.9013
C -4.5915 2.1020 -2.4490
C -3.3703 2.0283 -1.5751
N -3.0848 3.1261 -0.8712
C -1.9982 3.1382 -0.1036
C -1.1323 2.0497 -0.0097
C 0.0600 2.1846 0.8604
O 0.2798 3.2178 1.4820
C 1.0365 1.0898 1.0202
N 1.0811 -0.1311 0.5059
C 2.2130 -0.7070 1.0134
C 2.8644 0.1782 1.8503
N 2.1008 1.3066 1.8367
C 4.1222 0.0382 2.6358
C 4.1932 -1.2617 3.4368
C 4.2787 -2.5360 2.5970
C 2.9998 -2.9567 1.8723
C 2.6210 -2.0994 0.6657
C -1.4236 0.9005 -0.7407
C -2.5725 0.8644 -1.5323
H -1.5277 -1.6583 -1.5131
H -1.0559 -0.8770 -3.0306
H -2.3392 -2.1042 -3.0090
H -3.3479 0.4113 -4.1917
H -4.1610 -1.0765 -3.6927
H -5.5316 0.1966 -2.0781
H -5.7667 0.8052 -3.7151
H -5.3724 2.6301 -1.9042
H -4.3478 2.7189 -3.3180
H -1.7946 4.0407 0.4543
H 2.2433 2.1700 2.3344
H 4.9834 0.0881 1.9625
H 4.2107 0.8877 3.3153
H 3.3270 -1.3211 4.1003
H 5.0777 -1.2110 4.0744
H 5.0884 -2.4319 1.8671
H 4.5715 -3.3507 3.2619
H 2.1676 -2.9673 2.5812
H 3.1309 -3.9838 1.5262
H 3.4657 -2.0779 -0.0309
H 1.7882 -2.5579 0.1333
H -0.7516 0.0608 -0.6777